## Computed deprotonation enthalpies (gas phase, 298.15 K, machine-learned potential, ±0.5 kcal/mol)

### CCSCCN

ion formed: atom, deprotonation enthalpy (kcal/mol)
CCSCC[NH-]: N, 390.4

### CC(=O)NC(CC(F)F)N=O

CC(=O)[N-]C(CC(F)F)N=O: N, 342.7
[CH2-]C(=O)NC(CC(F)F)N=O: C, 361.8

### CC(C)C1CCCC(C(N)=O)O1

CC(C)C1CCCC(C([NH-])=O)O1: N, 362.8
CC(C)C1CCC[C-](C(N)=O)O1: C, 376.4

### CC(=O)c1c(C)cc2ocnc2c1Cc1ccccc1

[CH2-]C(=O)c1c(C)cc2ocnc2c1Cc1ccccc1: C, 353.7